Conformers (calculated, isolated molecules, atoms numbered as in the SMILES, hydrogens last, ±0.4 kJ/mol):

2-phosphonopyridine (O=P(O)(O)c1ccccn1)

conformer	shape	relative energy (kJ/mol)
1	O1-P2-O3-H11 136°; O1-P2-O4-H12 -6°; O1-P2-C5-C6 38°; hydrogen bond O3-H···N10 2.02 Å	0.0
2	O1-P2-O3-H11 -128°; O1-P2-O4-H12 -154°; O1-P2-C5-C6 -41°; hydrogen bond O3-H···N10 2.00 Å	6.8
3	O1-P2-O3-H11 51°; O1-P2-O4-H12 21°; O1-P2-C5-C6 5°	11.8
4	O1-P2-O3-H11 7°; O1-P2-O4-H12 -11°; O1-P2-C5-C6 179°	24.0

CC(C)[C@H](O)CS(C)(=O)=O

conformer	shape	relative energy (kJ/mol)
1	C1-C2-C4-O5 -62°; C2-C4-O5-H19 179°; C2-C4-C6-S7 -163°; C4-C6-S7-C8 -168°; hydrogen bond O5-H···O9 2.05 Å	0.0
2	C1-C2-C4-O5 66°; C2-C4-O5-H19 -178°; C2-C4-C6-S7 -169°; C4-C6-S7-C8 75°; hydrogen bond O5-H···O10 1.99 Å	0.2
3	C1-C2-C4-O5 65°; C2-C4-O5-H19 179°; C2-C4-C6-S7 -164°; C4-C6-S7-C8 -167°; hydrogen bond O5-H···O9 2.04 Å	0.4
4	C1-C2-C4-O5 -54°; C2-C4-O5-H19 -175°; C2-C4-C6-S7 -171°; C4-C6-S7-C8 75°; hydrogen bond O5-H···O9 1.97 Å	0.6
5	C1-C2-C4-O5 -178°; C2-C4-O5-H19 -71°; C2-C4-C6-S7 58°; C4-C6-S7-C8 158°; hydrogen bond O5-H···O10 2.01 Å	3.6

CO[P@](C)(=O)OCCc1ccccc1

conformer	shape	relative energy (kJ/mol)
1	C1-O2-P3-C4 177°; O2-P3-O6-C7 138°; P3-O6-C7-C8 113°; O6-C7-C8-C9 -60°; C7-C8-C9-C10 -57°	0.0
2	C1-O2-P3-C4 171°; O2-P3-O6-C7 144°; P3-O6-C7-C8 -129°; O6-C7-C8-C9 61°; C7-C8-C9-C10 51°	0.5
3	C1-O2-P3-C4 172°; O2-P3-O6-C7 133°; P3-O6-C7-C8 -145°; O6-C7-C8-C9 61°; C7-C8-C9-C10 -106°	1.5
4	C1-O2-P3-C4 177°; O2-P3-O6-C7 140°; P3-O6-C7-C8 80°; O6-C7-C8-C9 177°; C7-C8-C9-C10 -96°	5.8
5	C1-O2-P3-C4 96°; O2-P3-O6-C7 81°; P3-O6-C7-C8 93°; O6-C7-C8-C9 -180°; C7-C8-C9-C10 89°	7.3

CS(=O)(=O)c1cc(C=O)n[nH]1

conformer	shape	relative energy (kJ/mol)
1	C1-S2-C5-C6 -74°; C6-C7-C8-O9 1°	0.0
2	C1-S2-C5-C6 1°; C6-C7-C8-O9 0°	13.7

C=CCN(O)C(=O)O

conformer	shape	relative energy (kJ/mol)
1	C1-C2-C3-N4 -119°; C2-C3-N4-O5 -68°; C3-N4-O5-H14 149°; C3-N4-C6-O7 -148°; N4-C6-O8-H15 177°; hydrogen bond O5-H···O7 1.96 Å	0.0
2	C1-C2-C3-N4 -3°; C2-C3-N4-O5 -73°; C3-N4-O5-H14 158°; C3-N4-C6-O7 -155°; N4-C6-O8-H15 177°; hydrogen bond O5-H···O7 1.98 Å	1.3
3	C1-C2-C3-N4 117°; C2-C3-N4-O5 -69°; C3-N4-O5-H14 152°; C3-N4-C6-O7 -152°; N4-C6-O8-H15 176°; hydrogen bond O5-H···O7 1.98 Å	1.4
4	C1-C2-C3-N4 -126°; C2-C3-N4-O5 -68°; C3-N4-O5-H14 -153°; C3-N4-C6-O7 151°; N4-C6-O8-H15 -176°; hydrogen bond O5-H···O7 1.95 Å	4.1
5	C1-C2-C3-N4 -15°; C2-C3-N4-O5 -76°; C3-N4-O5-H14 92°; C3-N4-C6-O7 -33°; N4-C6-O8-H15 -8°; hydrogen bond O8-H···O5 1.91 Å	5.1

NS(=O)(=O)c1cc(C#Cc2cocn2)cc(B(O)O)c1B(O)O

conformer	shape	relative energy (kJ/mol)
1	H24-N1-S2-O3 53°; N1-S2-C5-C6 -107°; C15-C16-B17-O18 -27°; C16-B17-O18-H30 -5°; C16-B17-O19-H31 177°; hydrogen bond N1-H···O23 2.08 Å	0.0
2	H24-N1-S2-O3 134°; N1-S2-C5-C6 -110°; C15-C16-B17-O18 160°; C16-B17-O18-H30 175°; C16-B17-O19-H31 177°	25.6
3	H24-N1-S2-O3 -104°; N1-S2-C5-C6 -96°; C15-C16-B17-O18 -43°; C16-B17-O18-H30 -7°; C16-B17-O19-H31 -5°	29.7
4	H24-N1-S2-O3 40°; N1-S2-C5-C6 7°; C15-C16-B17-O18 136°; C16-B17-O18-H30 176°; C16-B17-O19-H31 -5°; hydrogen bond O22-H···O3 2.17 Å	33.1
5	H24-N1-S2-O3 41°; N1-S2-C5-C6 8°; C15-C16-B17-O18 -29°; C16-B17-O18-H30 175°; C16-B17-O19-H31 175°; hydrogen bond O22-H···O3 2.22 Å	40.4